**Tautomers, calculated (isolated molecules, 298.15 K, machine-learned potential, ±0.4 kcal/mol)**

| tautomer A | tautomer B | ΔH (A to B) (kcal/mol) | ΔG (A to B) (kcal/mol) |
| --- | --- | --- | --- |
| C=C(O)Cc1cccs1 | 2-(2-oxopropyl)thiophene (CC(=O)Cc1cccs1) | -11.2 | -11.9 |
| C=C(O)Cc1cccs1 | CC(O)=Cc1cccs1 | -5.7 | -5.5 |
| COC(=O)CN=CCF | COC(O)=CN=CCF | 16.3 | 16.5 |
| NC(=O)NC1CCC1 | NC(O)=NC1CCC1 | 13.8 | 14.1 |
| NC(=O)NC1CCC1 | N=C(O)NC1CCC1 | 14.0 | 14.0 |
| NC(Cl)C(=O)NCF | NC(Cl)=C(O)NCF | 24.4 | 24.6 |
| NC(Cl)C(=O)NCF | NC(Cl)C(O)=NCF | 12.6 | 13.0 |
| NC(Cl)C(=O)NCF | N=C(Cl)C(O)NCF | 18.4 | 19.1 |
| CCOC(=O)COC | CCOC(O)=COC | 24.7 | 24.7 |
| O=Cc1ccc(O)cn1 | O=C1C=CC(=CO)N=C1 | 12.7 | 13.0 |
| O=Cc1ccc(O)cn1 | O=CC1C=CC(=O)C=N1 | 24.5 | 23.8 |
| O=Cc1ccc(O)cn1 | O=CC1=NCC(=O)C=C1 | 19.5 | 18.7 |
| CSc1cc(S)no1 | CSc1cc(=S)[nH]o1 | 9.4 | 9.7 |
| NNc1nc(C=O)ns1 | NN=c1[nH]c(C=O)ns1 | 4.1 | 3.7 |
| NNc1nc(C=O)ns1 | N=NC1=NC(=CO)NS1 | 38.6 | 38.5 |
| NNc1nc(C=O)ns1 | N=NC1=NC(C=O)NS1 | 35.2 | 35.0 |
| NNc1nc(C=O)ns1 | NN=c1nc(C=O)[nH]s1 | 12.4 | 11.6 |